Reaction enthalpies from bond strengths, calculated (gas phase, 298.15 K, bond dissociation enthalpies in kJ/mol, ±2 kJ/mol)

CC(C)(C)N1CC(F)CC1=O + methane, C → fluoromethane, CF + CC(C)(C)N1CCCC1=O; broken F-C in CC(C)(C)N1CC(F)CC1=O 471, C-H in methane, C 438; formed F-C in fluoromethane, CF 461, C-H in CC(C)(C)N1CCCC1=O 411; ΔH 909 - 872 = 37 kJ/mol

CC(C)(C)N1CC(O)CC1=O + chloromethane, CCl → methane, C + CC(C)(C)N1CC(O)C(Cl)C1=O; broken H-C in CC(C)(C)N1CC(O)CC1=O 407, C-Cl in chloromethane, CCl 350; formed H-C in methane, C 438, C-Cl in CC(C)(C)N1CC(O)C(Cl)C1=O 335; ΔH 757 - 773 = -16 kJ/mol